## Reaction energies, calculated (isolated molecules, 298.15 K, ±0.5 to 1.2 kcal/mol)

reaction: type, heat of reaction (kcal/mol), Gibbs energy of reaction (kcal/mol)
- CS(=O)CNCC#N + water (O) → CSCNCC#N + hydrogen peroxide (OO): reverse of the oxidation of the sulfur atom with hydrogen peroxide, 51.3, 49.8
- hydrogen cyanide (C#N) + CCNCSC → CSCNCC#N + methane (C): reverse of the exchange of groups with methane, -7.5, -6.8
- O=[N+]([O-])CS(=O)CF + water (O) → O=[N+]([O-])CSCF + hydrogen peroxide (OO): reverse of the oxidation of the sulfur atom with hydrogen peroxide, 42.7, 41.2
- NCSCF + 2 water (O) → O=[N+]([O-])CSCF + 3 hydrogen ([H][H]): reverse of the reduction of the nitro group with hydrogen, 108.1, 104.7
- acetamide (CC(N)=O) + O=C(Oc1cnc(O)c(CCO)n1)n1ncnn1 → NC(=O)C(O)Cc1nc(OC(=O)n2ncnn2)cnc1O + methane (C): reverse of the exchange of groups with methane, -8.2, -3.2
- NC(=O)C(O)Cc1nc(OC(=O)n2nnc([N+](=O)[O-])n2)cnc1O + water (O) → NC(=O)C(O)Cc1nc(OC(=O)n2ncnn2)cnc1O + nitric acid (O[N+](=O)[O-]): reverse of the nitration of the aromatic ring with nitric acid, 15.7, 14.6